**Calculated vibrations (gas phase, harmonic)**

CC[C@]12CCCCO[C@@H]1CCN[C@H]2N(C)C, C13H26N2O

Vibrational wavenumbers, cm⁻¹: 78, 86, 109, 126, 129, 171, 191, 208, 231, 247, 264, 269, 291, 306, 318, 329, 351, 360, 363, 401, 418, 473, 488, 549, 551, 590, 602, 665, 708, 743, 788, 806, 837, 850, 875, 912, 917, 954, 965, 980, 991, 1002, 1021, 1049, 1064, 1073, 1090, 1096, 1102, 1113, 1137, 1156, 1162, 1173, 1178, 1182, 1189, 1223, 1234, 1248, 1265, 1281, 1309, 1312, 1313, 1324, 1339, 1368, 1370, 1374, 1382, 1388, 1391, 1400, 1411, 1416, 1421, 1431, 1437, 1468, 1485, 1487, 1488, 1491, 1497, 1499, 1502, 1507, 1507, 1514, 1515, 1518, 1520, 1533, 2972, 2979, 2990, 3000, 3030, 3033, 3036, 3037, 3045, 3050, 3054, 3060, 3066, 3071, 3071, 3078, 3086, 3092, 3094, 3095, 3100, 3110, 3112, 3119, 3128, 3553
Zero-point energy: 243.8 kcal/mol
Entropy at 298.15 K (vibrations below 60 cm^-1 counted as 60): 515.3 J/(mol K)
Rotational constants (GHz): 0.718, 0.441, 0.415

CC[C@]12CCCCO[C@@H]1CCN[C@@H]2N(C)C, C13H26N2O

Vibrational wavenumbers, cm⁻¹: 71, 75, 116, 127, 157, 169, 196, 210, 226, 235, 254, 281, 289, 308, 318, 335, 344, 359, 372, 390, 433, 443, 479, 521, 555, 577, 607, 650, 722, 777, 807, 835, 850, 856, 892, 917, 934, 957, 977, 983, 1007, 1022, 1046, 1051, 1068, 1074, 1086, 1104, 1109, 1124, 1138, 1162, 1165, 1178, 1186, 1189, 1205, 1225, 1229, 1244, 1268, 1281, 1304, 1310, 1314, 1330, 1345, 1348, 1370, 1378, 1379, 1391, 1395, 1405, 1410, 1414, 1418, 1431, 1445, 1473, 1486, 1487, 1489, 1492, 1494, 1503, 1504, 1507, 1509, 1512, 1516, 1517, 1527, 1530, 2910, 2925, 2928, 2958, 2967, 2990, 2997, 3031, 3036, 3043, 3050, 3056, 3067, 3069, 3071, 3080, 3084, 3088, 3093, 3104, 3107, 3110, 3121, 3134, 3172, 3513
Zero-point energy: 243.6 kcal/mol
Entropy at 298.15 K (vibrations below 60 cm^-1 counted as 60): 515.3 J/(mol K)
Rotational constants (GHz): 0.779, 0.438, 0.371

CC[C@]12CCCN[C@H]1[C@@H](C)CCC2, C12H23N

Vibrational wavenumbers, cm⁻¹: 55, 121, 142, 180, 192, 213, 237, 247, 282, 309, 327, 348, 351, 397, 419, 433, 476, 522, 557, 575, 603, 699, 771, 781, 818, 857, 876, 886, 893, 916, 941, 961, 983, 988, 1008, 1015, 1035, 1062, 1075, 1081, 1086, 1107, 1144, 1152, 1182, 1186, 1206, 1222, 1236, 1260, 1262, 1299, 1311, 1321, 1336, 1342, 1360, 1369, 1375, 1382, 1387, 1390, 1391, 1401, 1406, 1413, 1417, 1480, 1484, 1488, 1492, 1497, 1497, 1502, 1506, 1509, 1513, 1517, 1519, 2983, 3000, 3006, 3019, 3020, 3023, 3029, 3030, 3033, 3038, 3042, 3063, 3064, 3068, 3071, 3076, 3084, 3090, 3103, 3110, 3123, 3127, 3512
Zero-point energy: 212.0 kcal/mol
Entropy at 298.15 K (vibrations below 60 cm^-1 counted as 60): 454.1 J/(mol K)
Rotational constants (GHz): 0.927, 0.811, 0.571

CC[C@]12CCCN[C@@H]1[C@H](C)CCC2, C12H23N

Vibrational wavenumbers, cm⁻¹: 102, 120, 142, 176, 201, 229, 249, 258, 306, 316, 334, 337, 369, 396, 436, 445, 467, 512, 559, 587, 648, 690, 771, 789, 805, 849, 861, 875, 884, 903, 945, 951, 972, 992, 1020, 1035, 1045, 1058, 1068, 1078, 1089, 1106, 1136, 1156, 1174, 1190, 1206, 1215, 1227, 1255, 1287, 1296, 1314, 1321, 1339, 1361, 1367, 1370, 1371, 1380, 1384, 1387, 1390, 1396, 1408, 1416, 1425, 1478, 1480, 1484, 1489, 1498, 1500, 1502, 1505, 1509, 1517, 1519, 1523, 2968, 3006, 3014, 3015, 3019, 3026, 3034, 3036, 3040, 3041, 3045, 3059, 3064, 3070, 3073, 3079, 3086, 3101, 3104, 3111, 3122, 3138, 3522
Zero-point energy: 212.3 kcal/mol
Entropy at 298.15 K (vibrations below 60 cm^-1 counted as 60): 446.6 J/(mol K)
Rotational constants (GHz): 1.040, 0.755, 0.599

CC[C@]12CCCO[C@H]1C[C@H](CO)[C@@H]2C(=O)O, C12H20O4

Vibrational wavenumbers, cm⁻¹: 44, 73, 83, 104, 113, 154, 168, 183, 210, 231, 261, 282, 298, 317, 331, 339, 384, 387, 455, 478, 497, 526, 572, 593, 623, 652, 701, 726, 776, 809, 856, 863, 881, 904, 927, 949, 954, 970, 1009, 1022, 1040, 1055, 1066, 1072, 1099, 1110, 1124, 1143, 1158, 1173, 1183, 1188, 1214, 1242, 1247, 1254, 1288, 1301, 1304, 1320, 1324, 1333, 1354, 1367, 1377, 1379, 1390, 1397, 1404, 1418, 1423, 1424, 1433, 1485, 1493, 1496, 1509, 1515, 1519, 1523, 1525, 1796, 2986, 3019, 3030, 3038, 3040, 3044, 3045, 3065, 3074, 3086, 3090, 3094, 3096, 3106, 3113, 3115, 3119, 3130, 3760, 3840
Zero-point energy: 198.8 kcal/mol
Entropy at 298.15 K (vibrations below 60 cm^-1 counted as 60): 515.0 J/(mol K)
Rotational constants (GHz): 0.777, 0.465, 0.367

CC[C@]12CCCO[C@@H]1C[C@H](CO)[C@H]2C(=O)O, C12H20O4

Vibrational wavenumbers, cm⁻¹: 52, 64, 94, 101, 114, 145, 172, 208, 211, 233, 240, 257, 300, 325, 340, 353, 373, 425, 446, 469, 509, 572, 578, 590, 620, 641, 669, 708, 788, 821, 862, 876, 887, 905, 920, 955, 960, 987, 1001, 1012, 1049, 1054, 1073, 1086, 1109, 1127, 1143, 1153, 1160, 1171, 1175, 1199, 1218, 1235, 1244, 1254, 1265, 1290, 1294, 1313, 1319, 1332, 1349, 1369, 1376, 1382, 1395, 1398, 1408, 1420, 1427, 1435, 1452, 1485, 1497, 1506, 1508, 1516, 1520, 1524, 1526, 1802, 2939, 2982, 3002, 3024, 3034, 3044, 3045, 3065, 3065, 3075, 3089, 3095, 3097, 3098, 3111, 3112, 3119, 3129, 3766, 3862
Zero-point energy: 198.8 kcal/mol
Entropy at 298.15 K (vibrations below 60 cm^-1 counted as 60): 514.6 J/(mol K)
Rotational constants (GHz): 0.647, 0.481, 0.419